## Isomers (calculated, isolated molecules, 298.15 K, machine-learned potential, ±1.4 kJ/mol)

### C15H21NO5S

isomer                                                  relative enthalpy (kJ/mol)
O=C(C[C@@]1(O)C[C@@H](O)CC[C@H]1Sc1cocn1)[C@H]1CCCO1    0
O=C(C[C@@]1(O)C[C@@H](O)CC[C@@H]1Sc1cocn1)[C@H]1CCCO1   6
O=C(C[C@@]1(O)C[C@@H](O)CC[C@@H]1Sc1cocn1)[C@@H]1CCCO1  6
O=C(C[C@@]1(O)C[C@@H](O)CC[C@H]1Sc1cocn1)[C@@H]1CCCO1   10

### C10H15Br

isomer                           relative enthalpy (kJ/mol)
CC(C)(C)[C@H]1C=C[C@@H](Br)C=C1  0
C=CC[C@@H](C=C)C[C@@H](Br)C=C    114
C=C[C@@H](Br)C[C@H](C=C)C1CC1    137

### C12H12FNO3

isomer                                   relative enthalpy (kJ/mol)
O=C1NC(=O)[C@@H](c2ccc(F)cc2)[C@@H]1CCO  0
O=C1NC(=O)[C@@H](c2ccc(F)cc2)[C@H]1CCO   7

### C14H22N8O2

isomer                                                       relative enthalpy (kJ/mol)
NC(=O)[C@@H]1CN[C@H]2C[C@@H](NC(=O)c3cncnn3)CC[C@@]2(N)NC1   0
NC(=O)[C@@H]1CN[C@H]2C[C@@H](NC(=O)c3cncnn3)CC[C@]2(N)NC1    1
NC(=O)[C@@H]1CN[C@@H]2C[C@@H](NC(=O)c3cncnn3)CC[C@@]2(N)NC1  6
NC(=O)[C@@H]1CN[C@@H]2C[C@H](NC(=O)c3cncnn3)CC[C@]2(N)NC1    17